# Electron affinities of radicals (computed, gas phase, 298.15 K, ±0.6 kcal/mol)

{"radical": "N#Cc1ccc(CC[C](Br)C(N)=O)cc1", "anion": "N#Cc1ccc(CC[C-](Br)C(N)=O)cc1", "electron_affinity_kcal_per_mol": 52.2}
{"radical": "N#Cc1ccc(CC[C](Br)C=O)cc1", "anion": "N#Cc1ccc(CC[C-](Br)C=O)cc1", "electron_affinity_kcal_per_mol": 59.7}
{"radical": "N#Cc1ccc(CCC(Br)C([NH])=O)cc1", "anion": "N#Cc1ccc(CCC(Br)C([NH-])=O)cc1", "electron_affinity_kcal_per_mol": 83.2}